Deprotonation enthalpies of CC(C)C1(S(N)(=O)=O)C(F)CSC1Cl, calculated (gas phase, 298.15 K, ±0.03 eV)

{"ion_formed": "CC(C)C1(S([NH-])(=O)=O)C(F)CSC1Cl", "atom": "N", "deprotonation_enthalpy_ev": 14.462}